# Calculated bonds broken and formed (gas phase, 298.15 K, bond dissociation enthalpies in kJ/mol, ±2 kJ/mol)

CC=CC=CNC(C)=O + O -> CC=CC=CO + CC(N)=O
Broken: C-N in CC=CC=CNC(C)=O 464.1, O-H in O 496.4
Formed: C-O in CC=CC=CO 458.5, N-H in CC(N)=O 466.9
ΔH = 960.5 - 925.4 = 35.1 kJ/mol